**Calculated conformers (gas phase, atoms numbered as in the SMILES, hydrogens last, machine-learned potential, ±0.1 kcal/mol)**

COC(=O)[C@]1(NC[C@H]2SC[C@H]3CCCCN[C@@H]32)CCCO1

conformer,shape,energy above the lowest (kcal/mol)
1,C1-O2-C3-O4 1°; O2-C3-C5-N6 -44°; C3-C5-N6-C7 166°; C5-N6-C7-C8 177°; N6-C7-C8-S9 171°; hydrogen bond N16-H···N6 2.21 Å,0.00
2,C1-O2-C3-O4 -2°; O2-C3-C5-N6 160°; C3-C5-N6-C7 160°; C5-N6-C7-C8 167°; N6-C7-C8-S9 169°; hydrogen bond N16-H···N6 2.21 Å,0.50
3,C1-O2-C3-O4 1°; O2-C3-C5-N6 -47°; C3-C5-N6-C7 173°; C5-N6-C7-C8 -73°; N6-C7-C8-S9 -173°; hydrogen bond N16-H···O21 2.08 Å,0.66
4,C1-O2-C3-O4 -1°; O2-C3-C5-N6 -178°; C3-C5-N6-C7 71°; C5-N6-C7-C8 -168°; N6-C7-C8-S9 -67°,1.14
5,C1-O2-C3-O4 -2°; O2-C3-C5-N6 156°; C3-C5-N6-C7 162°; C5-N6-C7-C8 -87°; N6-C7-C8-S9 172°; hydrogen bond N6-H···N16 2.21 Å,1.16

COC(=O)[C@]1(NC[C@@H]2SC[C@H]3CCCCN[C@H]32)CCCO1

conformer,shape,energy above the lowest (kcal/mol)
1,C1-O2-C3-O4 -2°; O2-C3-C5-N6 162°; C3-C5-N6-C7 163°; C5-N6-C7-C8 180°; N6-C7-C8-S9 -170°; hydrogen bond N6-H···N16 2.27 Å,0.00
2,C1-O2-C3-O4 0°; O2-C3-C5-N6 -160°; C3-C5-N6-C7 60°; C5-N6-C7-C8 169°; N6-C7-C8-S9 56°,1.43
3,C1-O2-C3-O4 1°; O2-C3-C5-N6 -39°; C3-C5-N6-C7 178°; C5-N6-C7-C8 -75°; N6-C7-C8-S9 -64°,1.44
4,C1-O2-C3-O4 3°; O2-C3-C5-N6 -44°; C3-C5-N6-C7 -60°; C5-N6-C7-C8 -177°; N6-C7-C8-S9 -58°,2.21
5,C1-O2-C3-O4 -2°; O2-C3-C5-N6 -89°; C3-C5-N6-C7 51°; C5-N6-C7-C8 66°; N6-C7-C8-S9 -174°; hydrogen bond N16-H···O21 2.13 Å,3.53

COC(=O)[C@]1(NC[C@@H]2SC[C@H]3CCCCN[C@@H]32)CCCO1

conformer,shape,energy above the lowest (kcal/mol)
1,C1-O2-C3-O4 -3°; O2-C3-C5-N6 162°; C3-C5-N6-C7 161°; C5-N6-C7-C8 174°; N6-C7-C8-S9 65°,0.00
2,C1-O2-C3-O4 0°; O2-C3-C5-N6 -161°; C3-C5-N6-C7 61°; C5-N6-C7-C8 -166°; N6-C7-C8-S9 -163°; hydrogen bond N6-H···N16 2.11 Å; hydrogen bond N16-H···O4 2.18 Å,0.62
3,C1-O2-C3-O4 2°; O2-C3-C5-N6 -33°; C3-C5-N6-C7 173°; C5-N6-C7-C8 -176°; N6-C7-C8-S9 54°,3.68
4,C1-O2-C3-O4 1°; O2-C3-C5-N6 -24°; C3-C5-N6-C7 71°; C5-N6-C7-C8 115°; N6-C7-C8-S9 44°; hydrogen bond N16-H···O21 2.10 Å,4.53
5,C1-O2-C3-O4 -2°; O2-C3-C5-N6 -100°; C3-C5-N6-C7 50°; C5-N6-C7-C8 60°; N6-C7-C8-S9 -172°; hydrogen bond N6-H···N16 2.28 Å; hydrogen bond N16-H···O21 2.29 Å,5.74